Computed electron affinities of radicals (isolated molecules, 298.15 K, machine-learned potential, ±2 kJ/mol)

| radical | anion | electron affinity (kJ/mol) |
| --- | --- | --- |
| [CH2]C(=O)C1CNC2(NO)CCNC12 | [CH2-]C(=O)C1CNC2(NO)CCNC12 | 238 |
| CC(=O)[C]1CNC2(NO)CCNC12 | CC(=O)[C-]1CNC2(NO)CCNC12 | 203 |
| CC(=O)C1C[N]C2(NO)CCNC12 | CC(=O)C1C[N-]C2(NO)CCNC12 | 181 |
| CC(=O)C1CNC2([N]O)CCNC12 | CC(=O)C1CNC2([N-]O)CCNC12 | 91 |
| CC(=O)C1CNC2(N[O])CCNC12 | CC(=O)C1CNC2(N[O-])CCNC12 | 111 |
| [CH2]C(=O)C1COC(C(=O)Nc2ccns2)NC1(Cl)C(C)(C)C | [CH2-]C(=O)C1COC(C(=O)Nc2ccns2)NC1(Cl)C(C)(C)C | 304 |
| CC(=O)C1COC(C(=O)[N]c2ccns2)NC1(Cl)C(C)(C)C | CC(=O)C1COC(C(=O)[N-]c2ccns2)NC1(Cl)C(C)(C)C | 347 |